A distorted molecule, calculated positions (Å) and forces (eV/Å, ±0.009). Atoms in the order of the SMILES, hydrogens last

O=C(/C=C\c1ccc([N+](=O)[O-])cc1)OCCCl

Energy above the relaxed shape: 5.01 eV

atom x y z Fx Fy Fz
O1 2.67 2.34 -1.60 -4.12 -2.97 1.88
C2 1.57 1.77 -1.15 5.61 5.18 -2.53
C3 0.55 2.62 -0.74 -7.15 2.29 4.22
C4 -0.76 2.29 -0.06 1.92 1.22 -1.99
C5 -1.28 0.94 0.29 8.34 1.73 2.44
C6 -2.45 0.56 0.07 -10.12 3.46 -4.68
C7 -2.99 -0.62 0.32 -3.73 -6.47 2.32
C8 -2.28 -1.62 1.14 4.24 8.88 -3.81
N9 -2.79 -2.73 1.55 -2.45 -6.60 1.07
O10 -3.91 -3.00 1.12 -0.65 -0.35 0.43
O11 -2.11 -3.54 2.22 -0.33 0.82 -0.04
C12 -0.90 -1.27 1.41 -3.42 1.57 -0.40
C13 -0.50 0.02 1.06 0.99 -0.47 -0.35
O14 1.29 0.53 -1.17 -0.15 -2.29 0.53
C15 2.31 -0.27 -1.67 3.13 -1.90 -0.57
C16 3.58 -0.53 -0.73 -1.89 2.75 2.32
Cl17 2.90 -1.41 0.74 0.54 0.05 -0.42
H18 0.63 3.74 -0.73 0.58 -1.49 -0.59
H19 -1.61 3.10 0.10 2.38 -1.36 -0.49
H20 -3.34 1.40 -0.48 2.95 -2.46 1.47
H21 -4.11 -0.95 0.05 2.86 1.16 0.53
H22 -0.43 -1.86 2.12 1.45 -0.98 0.80
H23 0.49 0.29 1.36 0.36 0.25 0.04
H24 2.81 0.19 -2.50 -0.47 0.33 -0.65
H25 1.85 -1.22 -1.97 0.19 0.27 0.28
H26 3.96 0.54 -0.23 -0.71 -2.99 -1.83
H27 4.35 -1.16 -1.18 -0.34 0.39 -0.01